Electron affinities of radicals (computed, gas phase, 298.15 K, ±0.02 eV)

radical	anion	electron affinity (eV)
COC(=O)c1ccc([S])cn1	COC(=O)c1ccc([S-])cn1	2.981
[C]#CCOC(=O)C(N)N	[C-]#CCOC(=O)C(N)N	3.445
C#CCOC(=O)[C](N)N	C#CCOC(=O)[C-](N)N	0.862
C#CCOC(=O)C([NH])N	C#CCOC(=O)C([NH-])N	1.674
[CH2]C(=O)OC1CCC(C(F)(F)F)CC1CO	[CH2-]C(=O)OC1CCC(C(F)(F)F)CC1CO	2.385
CC(=O)OC1CCC(C(F)(F)F)CC1C[O]	CC(=O)OC1CCC(C(F)(F)F)CC1C[O-]	2.427
CC(C)c1noc2c1[N]CC1CCCCC21	CC(C)c1noc2c1[N-]CC1CCCCC21	1.384
[NH]Cc1ccnnn1	[NH-]Cc1ccnnn1	1.608
CC(=O)N[CH]S(=O)(=O)O	CC(=O)N[CH-]S(=O)(=O)O	2.379
CC(=O)NCS([O])(=O)=O	CC(=O)NCS(=O)(=O)[O-]	4.908
[CH2]S(=O)(=O)COC(=O)c1cccc([N+](=O)[O-])c1	[CH2-]S(=O)(=O)COC(=O)c1cccc([N+](=O)[O-])c1	2.745
CS(=O)(=O)[CH]OC(=O)c1cccc([N+](=O)[O-])c1	CS(=O)(=O)[CH-]OC(=O)c1cccc([N+](=O)[O-])c1	2.541
CN(C)[N]C(=O)NC1CO1	CN(C)[N-]C(=O)NC1CO1	1.845
CN(C)NC(=O)[N]C1CO1	CN(C)NC(=O)[N-]C1CO1	2.850
O=C(O[C](c1ncn[nH]1)S(=O)(=O)CC=NO)c1nnon1	O=C(O[C-](c1ncn[nH]1)S(=O)(=O)CC=NO)c1nnon1	3.243
O=C(OC(C1=NC=N[N]1)S(=O)(=O)CC=NO)c1nnon1	O=C(OC(c1ncn[n-]1)S(=O)(=O)CC=NO)c1nnon1	4.534
O=C(OC(c1ncn[nH]1)S(=O)(=O)[CH]C=NO)c1nnon1	O=C(OC(c1ncn[nH]1)S(=O)(=O)[CH-]C=NO)c1nnon1	3.528
[O]N=CCS(=O)(=O)C(OC(=O)c1nnon1)c1ncn[nH]1	O=C(OC(c1ncn[nH]1)S(=O)(=O)CC=N[O-])c1nnon1	3.131